# Computed tautomeric equilibria (isolated molecules, 298.15 K, machine-learned potential, ±3 kJ/mol)

| tautomer A | tautomer B | ΔH (A to B) (kJ/mol) | ΔG (A to B) (kJ/mol) |
| --- | --- | --- | --- |
| CCCNC(=O)NCc1ccccc1 | CCCN=C(O)NCc1ccccc1 | 70 | 72 |
| CCCNC(=O)NCc1ccccc1 | CCCNC(O)=NCc1ccccc1 | 70 | 70 |